Calculated reaction enthalpies from bond strengths (gas phase, 298.15 K, bond dissociation enthalpies in kcal/mol, ±0.6 kcal/mol)

COc1ccc(C(O)C(C)=O)cc1 + F (hydrogen fluoride) -> CF (fluoromethane) + COc1ccc(C(O)C=O)cc1; broken C-C in COc1ccc(C(O)C(C)=O)cc1 88.6, F-H in F (hydrogen fluoride) 136.3; formed C-F in CF (fluoromethane) 110.3, C-H in COc1ccc(C(O)C=O)cc1 92.4; ΔH 224.9 - 202.7 = 22.2 kcal/mol